## Acidities of O=Cc1cc(O)on1, computed (gas phase, 298.15 K, machine-learned potential, ±1.9 kJ/mol)

ion formed,atom,deprotonation enthalpy (kJ/mol)
O=Cc1cc([O-])on1,O,1337.9